Bonds broken and formed, computed (gas phase, 298.15 K, bond dissociation enthalpies in kcal/mol, from a machine-learned potential, ±0.6 kcal/mol)

C=CCc1cccnc1C(N)=O + hydrogen peroxide, OO -> vinyl alcohol, C=CO + NC(=O)c1ncccc1CO; broken C-C in C=CCc1cccnc1C(N)=O 89.2, O-O in hydrogen peroxide, OO 50.1; formed C-O in vinyl alcohol, C=CO 109.7, C-O in NC(=O)c1ncccc1CO 85.6; ΔH 139.3 - 195.3 = -56.0 kcal/mol

C=Cc1cccnc1C(C)=O + hydrogen, [H][H] -> 2-acetylpyridine, CC(=O)c1ccccn1 + ethylene, C=C; broken C-C in C=Cc1cccnc1C(C)=O 115.1, H-H in hydrogen, [H][H] 104.1; formed C-H in 2-acetylpyridine, CC(=O)c1ccccn1 115.0, C-H in ethylene, C=C 110.5; ΔH 219.2 - 225.5 = -6.3 kcal/mol

C=Cc1cccnc1C1CC1 + hydrogen peroxide, OO -> hydroxycyclopropane, OC1CC1 + C=Cc1cccnc1O; broken C-C in C=Cc1cccnc1C1CC1 108.1, O-O in hydrogen peroxide, OO 50.1; formed C-O in hydroxycyclopropane, OC1CC1 102.7, C-O in C=Cc1cccnc1O 113.7; ΔH 158.2 - 216.4 = -58.2 kcal/mol

C=Cc1cccnc1C=C + hydrogen fluoride, F -> C=Cc1ncccc1F + ethylene, C=C; broken C-C in C=Cc1cccnc1C=C 114.0, F-H in hydrogen fluoride, F 136.3; formed C-F in C=Cc1ncccc1F 124.9, C-H in ethylene, C=C 110.5; ΔH 250.3 - 235.4 = 14.9 kcal/mol

C=Cc1cccnc1OC(C)=O + chlorine, ClCl -> C=Cc1cc(Cl)cnc1OC(C)=O + hydrogen chloride, Cl; broken C-H in C=Cc1cccnc1OC(C)=O 114.1, Cl-Cl in chlorine, ClCl 57.8; formed C-Cl in C=Cc1cc(Cl)cnc1OC(C)=O 96.9, H-Cl in hydrogen chloride, Cl 103.0; ΔH 171.9 - 199.9 = -28.0 kcal/mol